**Geometry and vibrations (computed, isolated molecules, Å, at the energy minimum)**

CN[C@@H]1CCc2cc(C(=O)F)ccc2C1, C12H14FNO

Vibrational wavenumbers, cm⁻¹: 42, 55, 86, 117, 141, 148, 203, 212, 266, 288, 298, 334, 416, 435, 456, 467, 486, 526, 529, 602, 654, 705, 743, 758, 770, 806, 839, 854, 892, 913, 942, 952, 987, 1004, 1037, 1079, 1093, 1107, 1142, 1153, 1160, 1185, 1187, 1206, 1223, 1252, 1269, 1277, 1304, 1330, 1337, 1351, 1370, 1389, 1416, 1457, 1461, 1480, 1486, 1495, 1502, 1508, 1528, 1538, 1622, 1660, 1862, 2906, 2970, 3024, 3025, 3032, 3076, 3078, 3085, 3088, 3130, 3176, 3187, 3222, 3521
Zero-point energy: 6.566 eV
Entropy at 298.15 K (vibrations below 60 cm^-1 counted as 60): 479.7 J/(mol K)
Rotational constants (GHz): 1.785, 0.270, 0.239

29
CN[C@@H]1CCc2cc(C(=O)F)ccc2C1 C12H14FNO
H -0.066 1.034 1.907
H -0.317 -0.314 -2.777
C 0.098 -1.589 1.516
C -0.055 -0.598 0.543
H -1.799 1.049 -1.363
H -1.614 0.737 1.137
C 1.192 -4.517 -0.579
C -0.535 0.770 0.958
H 0.809 2.021 -0.146
C -0.452 3.750 1.415
H 0.832 -2.452 -2.157
C 0.502 -2.871 1.185
H 1.100 0.488 -2.140
C 0.215 -0.904 -0.797
C 0.622 -2.193 -1.127
H 0.614 -3.629 1.945
H 0.636 3.885 1.369
N -0.995 3.062 0.252
H -0.679 2.127 -2.190
H -0.962 3.687 -0.543
H -0.684 3.193 2.322
C -0.280 1.843 -0.092
O 1.439 -4.887 -1.679
F 1.292 -5.377 0.459
C 0.765 -3.174 -0.151
C 0.096 0.142 -1.878
H -0.108 -1.344 2.550
C -0.747 1.332 -1.444
H -0.920 4.728 1.504

OCC(=S)Cc1ccc(F)cc1, C9H9FOS

Vibrational wavenumbers, cm⁻¹: 25, 47, 59, 118, 169, 237, 266, 334, 354, 365, 414, 422, 426, 502, 533, 602, 645, 705, 742, 765, 831, 850, 856, 910, 957, 976, 980, 1035, 1077, 1116, 1156, 1178, 1191, 1220, 1267, 1268, 1293, 1310, 1320, 1337, 1354, 1448, 1450, 1484, 1490, 1551, 1644, 1657, 2981, 3022, 3049, 3119, 3179, 3185, 3217, 3217, 3665
Zero-point energy: 4.375 eV
Entropy at 298.15 K (vibrations below 60 cm^-1 counted as 60): 444.1 J/(mol K)
Rotational constants (GHz): 1.658, 0.400, 0.372

21
OCC(=S)Cc1ccc(F)cc1 C9H9FOS
H -2.045 -0.576 -0.509
H 2.271 2.802 0.367
C 1.842 1.932 -0.107
O -3.551 -0.560 0.876
H 0.341 -1.150 -1.891
H 0.815 -1.604 1.653
C -1.182 -0.923 1.383
C 1.292 0.750 -2.148
F 2.346 2.844 -2.209
C 0.757 -0.287 -1.389
H 1.298 0.945 1.714
C -2.332 -1.068 0.428
S -1.376 -0.323 2.877
C 0.154 -1.346 0.829
H -2.420 -2.140 0.209
H 1.301 0.718 -3.227
C 1.825 1.840 -1.487
C 1.302 0.888 0.634
H -3.417 -0.284 1.794
C 0.757 -0.230 0.003
H 0.021 -2.228 0.199

NC/C=C\C(C=O)C=O, C6H9NO2

Vibrational wavenumbers, cm⁻¹: 69, 84, 111, 137, 183, 210, 248, 298, 372, 418, 490, 540, 620, 738, 787, 811, 882, 893, 904, 994, 1014, 1042, 1077, 1091, 1138, 1184, 1235, 1264, 1328, 1342, 1398, 1410, 1427, 1450, 1508, 1656, 1709, 1760, 1786, 2978, 2979, 2997, 3018, 3043, 3153, 3180, 3504, 3593
Zero-point energy: 3.971 eV
Entropy at 298.15 K (vibrations below 60 cm^-1 counted as 60): 403.6 J/(mol K)
Rotational constants (GHz): 1.918, 1.450, 1.221

18
NC/C=C\C(C=O)C=O C6H9NO2
C -0.942 -1.245 -0.952
O -1.587 -2.254 -0.819
H 2.112 0.102 -1.422
H -0.360 0.489 1.847
C 0.686 -1.669 0.850
H 1.341 2.209 -0.875
H -0.222 2.644 0.839
H -1.886 0.906 1.461
H 0.051 -2.539 1.082
C 1.185 0.150 -0.867
C 0.745 1.369 -0.539
C 0.532 -1.168 -0.578
H 1.007 -1.947 -1.186
N -0.987 0.658 1.071
H -1.372 -0.333 -1.392
O 1.431 -1.188 1.666
H -1.262 2.062 -0.439
C -0.473 1.753 0.252

C=C/C=C(/CO)C(=O)c1ccc(F)cc1, C12H11FO2

Vibrational wavenumbers, cm⁻¹: 32, 53, 69, 89, 116, 140, 171, 202, 253, 269, 281, 320, 375, 404, 424, 447, 472, 513, 530, 557, 637, 648, 670, 708, 756, 786, 835, 838, 869, 925, 937, 945, 975, 983, 994, 1020, 1031, 1032, 1070, 1114, 1141, 1174, 1201, 1242, 1271, 1285, 1320, 1327, 1333, 1369, 1393, 1442, 1443, 1463, 1513, 1547, 1633, 1636, 1650, 1686, 1691, 3005, 3103, 3135, 3149, 3186, 3203, 3207, 3221, 3221, 3247, 3763
Zero-point energy: 5.498 eV
Entropy at 298.15 K (vibrations below 60 cm^-1 counted as 60): 492.8 J/(mol K)
Rotational constants (GHz): 0.965, 0.358, 0.291

26
C=C/C=C(/CO)C(=O)c1ccc(F)cc1 C12H11FO2
C 1.014 1.168 -0.043
H -1.261 -1.712 -3.090
H -1.473 0.511 1.028
O 0.746 -2.409 0.163
C 2.416 1.978 1.701
H -3.491 1.872 1.036
C -1.768 -0.302 -0.983
H 0.457 -1.939 -2.733
C 1.052 -0.105 0.527
C -3.228 1.274 0.176
H -2.499 -0.316 -1.786
C -0.686 -1.089 -1.132
H -3.897 1.299 -0.674
C -0.554 -2.011 -2.318
H 1.828 -1.314 2.111
H 3.045 0.590 3.200
C 1.704 2.222 0.541
C 1.794 -0.319 1.691
C 0.382 -1.272 -0.107
C 2.474 0.727 2.295
H 1.698 3.213 0.113
O -0.856 -3.352 -1.982
F 3.077 2.991 2.275
H 0.449 1.335 -0.948
C -2.119 0.523 0.161
H -0.306 -3.563 -1.218

O=[N+]([O-])CNc1cccc(-c2ccccc2)c1, C13H12N2O2

Vibrational wavenumbers, cm⁻¹: 32, 37, 49, 65, 86, 110, 195, 220, 281, 303, 317, 379, 400, 413, 462, 494, 514, 537, 562, 617, 622, 628, 636, 708, 711, 722, 741, 770, 804, 861, 879, 883, 884, 900, 938, 988, 991, 1006, 1012, 1018, 1041, 1060, 1087, 1102, 1116, 1173, 1188, 1190, 1202, 1266, 1280, 1299, 1317, 1338, 1352, 1354, 1366, 1403, 1460, 1486, 1494, 1515, 1532, 1562, 1623, 1624, 1645, 1651, 1661, 3111, 3176, 3177, 3178, 3180, 3189, 3192, 3192, 3198, 3206, 3209, 3615
Zero-point energy: 6.248 eV
Entropy at 298.15 K (vibrations below 60 cm^-1 counted as 60): 501.3 J/(mol K)
Rotational constants (GHz): 0.732, 0.308, 0.231

29
O=[N+]([O-])CNc1cccc(-c2ccccc2)c1 C13H12N2O2
C 1.407 1.655 0.261
C -1.130 1.730 -0.902
H -0.701 -1.636 1.108
H 4.240 0.648 1.730
C -1.970 -2.961 0.002
C -2.776 -2.135 -2.106
C 0.835 2.877 -0.098
C -1.312 -0.758 -0.756
H -3.355 -2.271 -3.009
C -2.727 -3.144 -1.150
H 3.209 -0.358 0.686
H 1.121 -0.484 0.303
H -2.124 1.766 -1.325
O 2.479 -1.215 2.809
C -2.075 -0.951 -1.910
C -0.570 0.505 -0.546
H -0.865 3.859 -0.937
H -1.933 -3.736 0.754
H -3.273 -4.063 -1.302
H 2.911 2.492 1.330
C 3.229 0.485 1.367
N 2.702 1.657 0.810
C -0.425 2.908 -0.673
O 1.925 0.827 3.305
H -2.101 -0.178 -2.666
H 1.384 3.794 0.072
C -1.267 -1.779 0.198
N 2.462 -0.012 2.606
C 0.700 0.477 0.038

FC(F)[C@@H]1CCC[C@@H]2SCCCNC[C@@H]21, C11H19F2NS

Vibrational wavenumbers, cm⁻¹: 69, 81, 92, 122, 148, 191, 202, 223, 260, 289, 304, 311, 334, 345, 356, 415, 453, 467, 508, 515, 551, 599, 638, 652, 752, 777, 810, 839, 847, 872, 907, 930, 942, 959, 972, 1014, 1016, 1045, 1068, 1085, 1091, 1094, 1113, 1136, 1160, 1164, 1179, 1189, 1202, 1225, 1262, 1268, 1269, 1281, 1302, 1308, 1328, 1336, 1343, 1354, 1370, 1373, 1375, 1384, 1388, 1395, 1404, 1440, 1454, 1463, 1473, 1493, 1496, 1506, 1512, 1514, 1527, 2997, 3019, 3022, 3024, 3027, 3030, 3034, 3036, 3044, 3064, 3075, 3081, 3084, 3087, 3095, 3102, 3103, 3113, 3532
Zero-point energy: 8.102 eV
Entropy at 298.15 K (vibrations below 60 cm^-1 counted as 60): 487.6 J/(mol K)
Rotational constants (GHz): 0.721, 0.449, 0.316

34
FC(F)[C@@H]1CCC[C@@H]2SCCCNC[C@@H]21 C11H19F2NS
F -2.224 3.252 -0.029
H 1.313 0.467 -2.752
H 1.221 -0.664 3.140
H 1.209 1.413 -0.632
S 0.975 -2.307 0.847
H 1.881 0.257 1.799
H -1.055 -0.491 -0.458
C -0.328 0.072 0.125
H 1.758 -2.171 -1.967
H -0.800 2.486 -1.194
H -0.839 -1.107 1.834
C -1.571 2.152 -0.501
H 1.697 -0.267 -0.508
H 0.507 -3.109 -2.752
C -1.064 1.316 0.648
H 0.332 -3.936 -0.653
H -1.076 -1.112 -2.365
H -1.961 0.979 1.180
F -2.485 1.438 -1.216
H -0.916 -2.718 -0.584
C 0.950 -0.023 2.299
N 0.500 0.254 -2.191
H -0.773 2.972 1.992
C -0.208 2.116 1.627
H -0.656 0.933 3.362
C 0.074 -0.797 1.317
H 0.067 -1.089 -3.674
H 0.871 1.789 3.468
C 0.227 1.229 2.790
C -0.007 -1.059 -2.587
H 0.676 2.512 1.119
C 0.677 -2.315 -2.020
C 0.162 -2.860 -0.677
C 0.864 0.389 -0.784